## Calculated enthalpies of isomers (gas phase, 298.15 K, machine-learned potential, ±0.016 eV)

### C8H10F3N3O

| isomer | enthalpy above the lowest of these (eV) |
| --- | --- |
| CO[C@@H]1CCc2[nH]nnc2[C@@H]1C(F)(F)F | 0.105 |
| CO[C@@H]1CCc2[nH]nnc2[C@H]1C(F)(F)F | 0.000 |

### C13H11N5OS2

| isomer | enthalpy above the lowest of these (eV) |
| --- | --- |
| NNc1ccccc1Sc1ccnc2sc(/C=N\O)nc12 | 0.059 |
| NNc1ccccc1Sc1ccnc2sc(/C=N/O)nc12 | 0.000 |

### C6H4FN3

| isomer | enthalpy above the lowest of these (eV) |
| --- | --- |
| N#C[C@@H]1Cc2nc(F)[nH]c21 | 1.384 |
| Fc1cccc2n[nH]nc12 | 0.033 |
| Fc1cccc2nn[nH]c12 | 0.000 |

### C9H12FN

| isomer | enthalpy above the lowest of these (eV) |
| --- | --- |
| C=C[C@@H](CF)N/C=C\C#CC | 2.934 |
| C=C[C@@H](CF)C[C@@H](C#N)C=C | 1.652 |
| C=C[C@@H](CC#N)C[C@@H](F)C=C | 1.532 |
| NCCCc1ccc(F)cc1 | 0.209 |
| N[C@@H](CF)Cc1ccccc1 | 0.139 |
| Nc1ccc(CCCF)cc1 | 0.000 |